Reaction enthalpies from bond strengths (calculated, gas phase, 298.15 K, bond dissociation enthalpies in kJ/mol, ±2 kJ/mol)

FC(F)CCCCCl + Cl -> ClCCl + CCCC(F)F: ΔH 46 kJ/mol
  broken: C-C in FC(F)CCCCCl 370, Cl-H in Cl 431
  formed: C-Cl in ClCCl 330, C-H in CCCC(F)F 425